Electron affinities of radicals, computed (gas phase, 298.15 K, from a machine-learned potential, ±0.02 eV)

radical: anion; electron affinity (eV)
C#CC[C](C=O)CCOC: C#CC[C-](C=O)CCOC; 1.940
O=S(=O)([CH]Cl)NCBr: O=S(=O)([CH-]Cl)NCBr; 2.617
[C]#CCC(C=O)CCOC: [C-]#CCC(C=O)CCOC; 3.230
[C]#CCC(CCl)N=O: [C-]#CCC(CCl)N=O; 3.478